Torsional profiles, calculated (isolated molecules, the rest relaxed at each angle, atoms numbered as in the SMILES, hydrogens last, machine-learned potential, ±0.4 kJ/mol)

N=C/C=C/c1cccs1:

N1-C2-C3-C4 angle (degrees)	relative energy (kJ/mol)
0	13
30	12
60	18
90	28
120	22
150	6
180	0
210	6
240	22
270	28
300	18
330	12

NC(=O)c1cc[nH]n1:

N1-C2-C4-C5 angle (degrees)	relative energy (kJ/mol)
0	27
30	26
60	31
90	33
120	20
150	5
180	0
210	5
240	20
270	33
300	31
330	26